Conformers, calculated (gas phase, atoms numbered as in the SMILES, hydrogens last, ±0.004 eV)

**N#CO/N=C/c1nsnc1C/C=N/O**

conformer	shape	energy above the lowest (eV)
1	C2-O3-N4-C5 179°; N4-C5-C6-N7 175°; N9-C10-C11-C12 107°; C10-C11-C12-N13 -5°; C12-N13-O14-H19 179°	0.000
2	C2-O3-N4-C5 -178°; N4-C5-C6-N7 -178°; N9-C10-C11-C12 0°; C10-C11-C12-N13 -122°; C12-N13-O14-H19 -180°	0.043
3	C2-O3-N4-C5 -178°; N4-C5-C6-N7 179°; N9-C10-C11-C12 -102°; C10-C11-C12-N13 117°; C12-N13-O14-H19 -179°	0.053
4	C2-O3-N4-C5 -171°; N4-C5-C6-N7 175°; N9-C10-C11-C12 101°; C10-C11-C12-N13 126°; C12-N13-O14-H19 180°	0.057

**N#CO/N=C/c1nsnc1C/C=N\O**

conformer	shape	energy above the lowest (eV)
1	C2-O3-N4-C5 -174°; N4-C5-C6-N7 -180°; N9-C10-C11-C12 108°; C10-C11-C12-N13 137°; C12-N13-O14-H19 -168°	0.000
2	C2-O3-N4-C5 -178°; N4-C5-C6-N7 172°; N9-C10-C11-C12 121°; C10-C11-C12-N13 -63°; C12-N13-O14-H19 -178°	0.049
3	C2-O3-N4-C5 -180°; N4-C5-C6-N7 167°; N9-C10-C11-C12 63°; C10-C11-C12-N13 71°; C12-N13-O14-H19 178°	0.051
4	C2-O3-N4-C5 -180°; N4-C5-C6-N7 178°; N9-C10-C11-C12 2°; C10-C11-C12-N13 103°; C12-N13-O14-H19 179°	0.072